# Acidities of CCC(=O)CF (computed, gas phase, 298.15 K, from a machine-learned potential, ±0.4 kcal/mol)

| ion formed | atom | deprotonation enthalpy (kcal/mol) |
| --- | --- | --- |
| C[CH-]C(=O)CF | C | 361.1 |
| CCC(=O)[CH-]F | C | 364.9 |